A distorted molecule, calculated positions (Å) and forces (eV/Å, ±0.009). Atoms in the order of the SMILES, hydrogens last

C=C[C@@H](OC/C=C\C#N)C(=O)O:

Energy above the relaxed shape: 0.47 eV

C1: at (-0.40, 0.44, -2.40); force (0.02, -0.01, 0.03)
C2: at (-1.12, 0.78, -1.34); force (-0.02, 0.03, -0.04)
C3: at (-1.12, -0.01, -0.07); force (-0.22, -0.17, -0.18)
O4: at (-0.59, 0.76, 1.02); force (-0.15, -0.02, 0.04)
C5: at (0.83, 0.87, 0.99); force (0.04, -0.01, -0.01)
C6: at (1.46, -0.38, 1.51); force (0.00, 0.00, -0.01)
C7: at (2.31, -1.16, 0.82); force (0.00, 0.00, 0.00)
C8: at (2.70, -0.85, -0.53); force (0.00, -0.01, 0.02)
N9: at (3.01, -0.63, -1.62); force (0.01, 0.01, -0.02)
C10: at (-2.53, -0.45, 0.33); force (-3.60, -2.93, -3.28)
O11: at (-3.30, -1.12, -0.49); force (3.99, 3.49, 4.26)
O12: at (-2.90, -0.11, 1.57); force (-0.16, -0.38, -0.78)
H13: at (0.23, -0.43, -2.40); force (0.00, -0.01, 0.00)
H14: at (-0.41, 1.04, -3.30); force (-0.01, 0.01, -0.01)
H15: at (-1.75, 1.66, -1.34); force (0.00, -0.02, 0.01)
H16: at (-0.53, -0.93, -0.20); force (0.00, -0.01, -0.01)
H17: at (1.07, 1.71, 1.65); force (-0.01, -0.01, 0.00)
H18: at (1.18, 1.11, -0.01); force (0.00, 0.00, 0.01)
H19: at (1.20, -0.69, 2.51); force (0.00, 0.00, 0.00)
H20: at (2.74, -2.05, 1.25); force (0.00, 0.00, 0.00)
H21: at (-2.17, 0.38, 1.96); force (0.12, 0.04, -0.02)